Calculated geometry (isolated molecules, Å, at the energy minimum):

22
C9H11FO
H 0.508 -1.614 -3.960
C -1.006 3.525 1.513
C -0.354 2.584 1.137
H -1.338 0.896 2.746
H -0.871 -2.065 -0.065
F -0.280 0.202 -3.656
H -1.502 -1.927 -2.390
H 1.291 -0.627 -2.704
H 0.723 -1.896 1.606
O 1.007 -1.229 -0.337
H -1.577 4.360 1.835
C -0.538 -1.543 -2.090
H -0.888 -0.892 2.940
H 0.226 1.249 -0.365
H 1.493 1.679 0.753
C 0.170 0.168 1.468
C -0.203 -1.636 -0.803
C -0.738 0.053 2.436
C 0.337 -0.935 -3.125
C 0.428 1.437 0.692
C 1.033 -0.994 1.072
H 2.079 -0.795 1.297
SMILES: C#CCC(=C)CO/C=C\CF